Bond strengths, calculated (gas phase, 298.15 K, some bonds left out, from a machine-learned potential, ±0.5 kcal/mol):

CC(=O)Nc1ccc2ccc(CN)nc2c1

bond	radicals formed	bond dissociation enthalpy (kcal/mol)
C-N	[CH2]c1ccc2ccc(NC(C)=O)cc2n1 + [NH2]	74.7
C-H	CC(=O)Nc1ccc2ccc([CH]N)nc2c1 + [H]	75.3
C-N	C[C]=O + [NH]c1ccc2ccc(CN)nc2c1	82.5
C-C	[CH3] + NCc1ccc2ccc(N[C]=O)cc2n1	88.0
C-C	CC(=O)Nc1ccc2cc[c]nc2c1 + [CH2]N	91.5
N-H	CC(=O)[N]c1ccc2ccc(CN)nc2c1 + [H]	96.2
C-H	[CH2]C(=O)Nc1ccc2ccc(CN)nc2c1 + [H]	97.9
N-H	CC(=O)Nc1ccc2ccc(C[NH])nc2c1 + [H]	99.7
C-N	CC([NH])=O + NCc1ccc2cc[c]cc2n1	110.0
C-H	CC(=O)Nc1ccc2[c]cc(CN)nc2c1 + [H]	112.3
C-H	CC(=O)Nc1c[c]c2ccc(CN)nc2c1 + [H]	112.8
C-H	CC(=O)Nc1ccc2c[c]c(CN)nc2c1 + [H]	113.0
C-H	CC(=O)Nc1[c]cc2ccc(CN)nc2c1 + [H]	113.5
C-H	CC(=O)Nc1[c]c2nc(CN)ccc2cc1 + [H]	115.3

CC1CCCC(C(N)=O)N1

bond	radicals formed	bond dissociation enthalpy (kcal/mol)
C-C	CC1CCC[CH]N1 + N[C]=O	81.9
C-C	[CH3] + NC(=O)C1CCC[CH]N1	84.7
C-H	C[C]1CCCC(C(N)=O)N1 + [H]	92.1
N-H	CC1CCCC(C(N)=O)[N]1 + [H]	93.9
C-H	CC1C[CH]CC(C(N)=O)N1 + [H]	99.4
C-N	CC1CCCC([C]=O)N1 + [NH2]	99.5
C-H	CC1CC[CH]C(C(N)=O)N1 + [H]	100.3
C-H	CC1[CH]CCC(C(N)=O)N1 + [H]	100.3
C-H	[CH2]C1CCCC(C(N)=O)N1 + [H]	102.3
N-H	CC1CCCC(C([NH])=O)N1 + [H]	113.5

CCc1cccc(C(=O)CBr)c1

bond	radicals formed	bond dissociation enthalpy (kcal/mol)
C-Br	[CH2]C(=O)c1cccc(CC)c1 + [Br]	62.7
C-C	[CH3] + [CH2]c1cccc(C(=O)CBr)c1	78.0
C-C	CCc1cccc([C]=O)c1 + [CH2]Br	81.3
C-H	C[CH]c1cccc(C(=O)CBr)c1 + [H]	87.6
C-H	CCc1cccc(C(=O)[CH]Br)c1 + [H]	92.0
C-C	CCc1c[c]ccc1 + O=[C]CBr	97.4
C-H	[CH2]Cc1cccc(C(=O)CBr)c1 + [H]	101.9
C-C	[CH2]C + O=C(CBr)c1c[c]ccc1	102.8
C-H	CCc1[c]c(C(=O)CBr)ccc1 + [H]	111.6
C-H	CCc1cc[c]c(C(=O)CBr)c1 + [H]	112.2
C-H	CCc1[c]ccc(C(=O)CBr)c1 + [H]	112.7
C-H	CCc1c[c]cc(C(=O)CBr)c1 + [H]	112.7

O=C(O)C(=O)C1CO1

bond	radicals formed	bond dissociation enthalpy (kcal/mol)
C-C	O=[C]O + O=[C]C1CO1	80.1
C-C	O=[C]C(=O)O + [CH]1CO1	89.8
C-H	O=C(O)C(=O)[C]1CO1 + [H]	92.7
C-H	O=C(O)C(=O)C1[CH]O1 + [H]	104.5
C-O	O=[C]C(=O)C1CO1 + [OH]	105.6

COC(=O)NCNC(C)=O

bond	radicals formed	bond dissociation enthalpy (kcal/mol)
C-O	[CH3] + CC(=O)NCNC([O])=O	88.3
C-C	COC(=O)NCN[C]=O + [CH3]	89.4
C-H	COC(=O)N[CH]NC(C)=O + [H]	93.5
C-N	[CH2]NC(=O)OC + CC([NH])=O	93.8
C-N	COC([NH])=O + [CH2]NC(C)=O	94.0
C-H	[CH2]C(=O)NCNC(=O)OC + [H]	98.3
C-N	COC(=O)NC[NH] + C[C]=O	99.2
C-H	[CH2]OC(=O)NCNC(C)=O + [H]	99.3
C-O	C[O] + CC(=O)NCN[C]=O	100.4
C-N	CO[C]=O + CC(=O)NC[NH]	104.2
N-H	COC(=O)NC[N]C(C)=O + [H]	110.3
N-H	COC(=O)[N]CNC(C)=O + [H]	111.2

NC(=O)c1cccc2cc([N+](=O)[O-])[nH]c12

bond	radicals formed	bond dissociation enthalpy (kcal/mol)
C-N	NC(=O)c1cccc2c[c][nH]c12 + O=[N+][O-]	77.9
N-H	NC(=O)c1cccc2c1[N]C([N+](=O)[O-])=C2 + [H]	95.1
C-N	[NH2] + O=[C]c1cccc2cc([N+](=O)[O-])[nH]c12	100.0
C-C	N[C]=O + O=[N+]([O-])c1cc2ccc[c]c2[nH]1	106.0
N-H	[NH]C(=O)c1cccc2cc([N+](=O)[O-])[nH]c12 + [H]	111.3
C-H	NC(=O)c1[c]ccc2cc([N+](=O)[O-])[nH]c12 + [H]	111.3
C-H	NC(=O)c1c[c]cc2cc([N+](=O)[O-])[nH]c12 + [H]	113.6
C-H	NC(=O)c1cc[c]c2cc([N+](=O)[O-])[nH]c12 + [H]	113.8
C-H	NC(=O)c1cccc2[c]c([N+](=O)[O-])[nH]c12 + [H]	122.1

C1CCOCOC1

bond	radicals formed	bond dissociation enthalpy (kcal/mol)
C-H	[CH]1CCCOCO1 + [H]	96.0
C-H	[CH]1OCCCCO1 + [H]	96.3
C-H	[CH]1CCOCOC1 + [H]	99.4

NC(=O)c1cccc(NC[N+](=O)[O-])c1

bond	radicals formed	bond dissociation enthalpy (kcal/mol)
C-N	[CH2]Nc1cccc(C(N)=O)c1 + O=[N+][O-]	54.4
C-N	[NH]c1cccc(C(N)=O)c1 + [CH2][N+](=O)[O-]	76.3
C-H	NC(=O)c1cccc(N[CH][N+](=O)[O-])c1 + [H]	83.6
N-H	NC(=O)c1cccc([N]C[N+](=O)[O-])c1 + [H]	93.9
C-N	[NH2] + O=[C]c1cccc(NC[N+](=O)[O-])c1	98.7
C-C	N[C]=O + O=[N+]([O-])CNc1c[c]ccc1	100.9
C-N	NC(=O)c1c[c]ccc1 + [NH]C[N+](=O)[O-]	102.2
N-H	[NH]C(=O)c1cccc(NC[N+](=O)[O-])c1 + [H]	110.8
C-H	NC(=O)c1[c]c(NC[N+](=O)[O-])ccc1 + [H]	111.0
C-H	NC(=O)c1[c]ccc(NC[N+](=O)[O-])c1 + [H]	112.1
C-H	NC(=O)c1cc[c]c(NC[N+](=O)[O-])c1 + [H]	112.7
C-H	NC(=O)c1c[c]cc(NC[N+](=O)[O-])c1 + [H]	113.0